**Calculated geometry (isolated molecules, Å, at the energy minimum)**

27
C9H15NO2
C 0.112 0.872 0.547
H -0.354 0.646 -2.245
H 1.971 1.959 0.496
H -2.270 1.553 0.583
H 3.408 0.337 1.381
H 3.575 -2.932 1.345
C 2.412 0.013 1.097
H 2.694 -2.544 2.829
H 4.003 -1.492 2.287
C -2.263 1.140 -1.506
C -1.424 0.563 -2.364
H -4.185 0.563 -0.760
O -0.382 1.926 -0.160
O -0.607 0.030 1.041
H 1.582 -3.012 0.206
C 3.179 -2.116 1.950
H -4.042 0.504 -2.522
H -4.196 2.054 -1.688
C 1.555 0.978 0.665
H -2.069 2.983 -0.445
H 0.898 -1.486 -0.386
C 1.192 -2.038 0.503
N 2.251 -1.322 1.179
H 0.307 -2.166 1.124
C -3.753 1.058 -1.632
H -1.800 -0.005 -3.203
C -1.795 1.934 -0.321

Structure: C=C(C)COC(=O)/C=C\N(C)C

25
C9H12O4
H -1.502 -2.765 0.083
C 0.486 -1.901 0.245
C -1.582 -0.690 -0.280
H 1.294 1.733 1.136
C 2.998 0.686 0.374
C -3.522 0.511 -0.779
H 4.379 2.058 -0.432
H -5.153 -0.366 -1.813
O 1.090 -0.703 0.151
H 2.692 -1.201 1.348
O 1.074 -2.925 0.498
C 3.983 1.053 -0.447
H -5.450 1.279 -1.196
O -2.915 1.540 -0.847
C 2.356 1.621 1.353
H -5.428 -0.123 -0.095
C -0.963 -1.833 0.010
H 2.991 -1.326 -0.389
H 4.418 0.353 -1.148
C -4.990 0.322 -0.986
H 2.824 2.601 1.323
H 2.435 1.227 2.368
H -1.094 0.268 -0.370
C 2.511 -0.727 0.383
O -2.934 -0.695 -0.490

Structure: C=C(C)COC(=O)/C=C/OC(C)=O

31
C13H15NO2
H -1.251 2.448 -3.278
H -1.122 3.174 -4.887
C -1.923 -2.349 2.864
C 0.664 2.207 -4.199
H 1.979 1.266 -5.550
C 0.556 -1.262 3.434
C -1.358 -2.555 4.129
C 0.003 -1.051 2.168
C 1.493 1.890 -2.996
O 0.681 1.118 -2.093
C -1.253 -1.613 1.905
H 1.811 2.798 -2.481
H 1.526 -0.839 3.661
H -1.713 -1.478 0.935
H 0.501 2.090 -6.297
H -2.738 -3.904 4.761
O 2.360 1.256 -0.601
C 0.360 0.067 -0.047
H -1.489 -3.649 5.834
H -0.591 -0.221 -0.471
H 2.381 1.318 -3.258
H -2.893 -2.773 2.640
C -0.109 -1.997 4.403
C 1.068 1.833 -5.413
H -0.362 3.945 -3.487
C -0.592 2.987 -3.957
C 1.256 0.865 -0.899
C 0.749 -0.268 1.192
N -2.059 -3.249 5.109
H 1.726 0.086 1.504
H 0.339 -2.141 5.377

Structure: C=C(C)COC(=O)/C=C/c1ccc(N)cc1

26
C11H12O3
C 2.435 2.773 -3.072
H 2.500 2.021 0.011
H -0.168 3.223 -1.244
C -1.547 -2.511 1.631
H 0.534 -2.046 1.892
C -3.655 -3.042 1.412
O 2.047 -0.325 0.839
H 1.102 4.212 -0.548
O -2.697 -2.188 0.973
C -0.357 -1.759 1.349
C -3.151 -3.903 2.332
H 2.243 3.577 -3.769
H -1.126 -0.413 -0.104
H 2.859 0.924 -1.326
C 1.014 -0.065 0.270
H -1.043 -4.017 3.118
H 0.617 4.466 -2.230
C -0.276 -0.747 0.472
C 1.801 2.709 -1.901
H 3.165 2.028 -3.357
H -3.692 -4.681 2.839
C -1.775 -3.558 2.477
C 2.121 1.618 -0.929
H -4.631 -2.914 0.983
O 0.900 0.905 -0.655
C 0.780 3.713 -1.463

Structure: C=C(C)COC(=O)/C=C/c1ccco1

16
C4H7BO4
H -0.047 -0.522 2.052
H -0.400 3.734 -2.034
H -1.503 -1.418 1.607
H 1.646 -0.924 -0.131
O -1.016 0.036 0.306
C -0.716 1.971 -0.930
O 1.077 0.847 0.180
H 1.096 2.978 -1.232
B 0.330 -2.135 0.565
H -1.780 1.905 -1.100
O 1.454 -1.871 -0.141
C -0.576 -1.002 1.227
C -0.103 0.912 -0.099
O -0.060 -3.421 0.771
C 0.034 2.952 -1.430
H 0.564 -4.043 0.389

Structure: C=CC(=O)OCB(O)O

12
C4H5BrO2
C 0.441 0.341 -0.505
H -1.726 1.147 -1.395
H 2.513 -0.230 -0.408
H 2.248 -2.023 1.254
C -1.853 0.750 -0.396
H 0.427 -1.691 1.319
C 1.398 -1.455 0.910
O -0.771 -0.046 -0.012
H -2.748 0.155 -0.278
O 0.574 1.252 -1.276
Br -2.052 2.286 0.780
C 1.549 -0.486 0.007

Structure: C=CC(=O)OCBr